Electron affinities of radicals (calculated, gas phase, 298.15 K, ±0.02 eV):

radical: anion; electron affinity (eV)
C[Si](C)(C)CPB([O])O: C[Si](C)(C)CPB([O-])O; 2.805
Cc1ccc(CPc2ccc([NH])cc2)cc1: Cc1ccc(CPc2ccc([NH-])cc2)cc1; 2.028